**Deprotonation enthalpies (computed, isolated molecules, 298.15 K, machine-learned potential, ±2 kJ/mol)**

CP(C)(=O)CC(=O)CC(F)(F)F

| ion formed | atom | deprotonation enthalpy (kJ/mol) |
| --- | --- | --- |
| CP(C)(=O)[CH-]C(=O)CC(F)(F)F | C | 1408.4 |
| CP(C)(=O)CC(=O)[CH-]C(F)(F)F | C | 1414.1 |

CP(C)(=O)CC(=O)CCN

| ion formed | atom | deprotonation enthalpy (kJ/mol) |
| --- | --- | --- |
| CP(C)(=O)[CH-]C(=O)CCN | C | 1441.4 |
| CP(C)(=O)CC(=O)[CH-]CN | C | 1464.3 |
| CP(C)(=O)CC(=O)CC[NH-] | N | 1596.6 |